Enthalpies of isomers, calculated (gas phase, 298.15 K):

**C10H14O (±0.9 kJ/mol)**

| isomer | ΔH relative to the lowest isomer listed (kJ/mol) |
| --- | --- |
| C#CCC(=O)/C=C\CC(C)C | 9.5 |
| C#CCC(=O)/C=C/CC(C)C | 0.0 |

**C16H21N2OP (±4 kJ/mol)**

| isomer | ΔH relative to the lowest isomer listed (kJ/mol) |
| --- | --- |
| CC(=O)n1nc([C@H](C)c2ccccc2)cc1CP(C)C | 10.0 |
| CP(C)n1ccc([C@H](O)[C@H]2CCCc3ncccc32)c1 | 0.0 |

**C15H18 (±1 kJ/mol)**

| isomer | ΔH relative to the lowest isomer listed (kJ/mol) |
| --- | --- |
| C#Cc1cccc(/C=C/CC(C)(C)C)c1 | 0.0 |
| C#Cc1cccc(/C=C\CC(C)(C)C)c1 | 9.1 |

**C7H5NO2 (±1.9 kJ/mol)**

| isomer | ΔH relative to the lowest isomer listed (kJ/mol) |
| --- | --- |
| N#Cc1ccc(OO)cc1 | 212.2 |
| N#CCc1ccc(C=O)o1 | 40.0 |
| N#CCc1cc(=O)cco1 | 31.8 |
| CC(=O)c1cocc1C#N | 22.6 |
| c1coc(-c2ccno2)c1 | 131.5 |
| O=Cc1cccnc1C=O | 0.0 |
| c1coc(-c2cnco2)c1 | 37.3 |
| CC(=O)c1ccc(C#N)o1 | 22.3 |
| C#Cc1cc([C@H]2CO2)no1 | 365.6 |
| C#Cc1ccc(C(=O)O)[nH]1 | 31.9 |
| C#Cc1cocc1C(N)=O | 97.7 |
| C#Cc1ccc(C(N)=O)o1 | 94.4 |

**C7H11BrF2 (±1.9 kJ/mol)**

| isomer | ΔH relative to the lowest isomer listed (kJ/mol) |
| --- | --- |
| C=C(C)CC[C@H](Br)C(F)F | 0.0 |
| FC(F)C[C@H](Br)C1CCC1 | 15.9 |

**C10H8S2 (±2 kJ/mol)**

| isomer | ΔH relative to the lowest isomer listed (kJ/mol) |
| --- | --- |
| Sc1ccc(-c2ccccc2)s1 | 35.5 |
| Sc1ccc2cccc(S)c2c1 | 0.0 |
| C=Cc1ccc(-c2cccs2)s1 | 95.5 |
| C(=C\c1cccs1)/c1cccs1 | 89.9 |

**C18H26N2OS (±1.3 kJ/mol)**

| isomer | ΔH relative to the lowest isomer listed (kJ/mol) |
| --- | --- |
| c1cnc(CCC[C@H]2CCC[C@H]3CCS[C@H]4OCC[C@@]234)cn1 | 0.0 |
| c1cnc(CCC[C@H]2CCC[C@H]3CCS[C@H]4OCC[C@]234)cn1 | 34.9 |
| c1cnc(CCC[C@H]2CCC[C@H]3CCS[C@@H]4OCC[C@]234)cn1 | 8.5 |

**C11H13B (±2 kJ/mol)**

| isomer | ΔH relative to the lowest isomer listed (kJ/mol) |
| --- | --- |
| C#CCCBCc1ccccc1 | 4.3 |
| C#CCBCCc1ccccc1 | 0.0 |